## Bond dissociation enthalpy by substituent (calculated, gas phase, 298.15 K, ±0.02 eV)

| substituent | molecule | product | bond dissociation enthalpy (eV) |
| --- | --- | --- | --- |
| cyano | Cc1cccc(C(=O)OCC#N)c1 | Cc1cccc(C([O])=O)c1 + [CH2]C#N | 3.318 |
| methylthio | CSCOC(=O)c1cccc(C)c1 | [CH2]SC + Cc1cccc(C([O])=O)c1 | 3.502 |
| methoxycarbonyl | COC(=O)COC(=O)c1cccc(C)c1 | [CH2]C(=O)OC + Cc1cccc(C([O])=O)c1 | 3.586 |
| carbamoyl | Cc1cccc(C(=O)OCC(N)=O)c1 | Cc1cccc(C([O])=O)c1 + [CH2]C(N)=O | 3.660 |
| dimethylamino | Cc1cccc(C(=O)OCN(C)C)c1 | Cc1cccc(C([O])=O)c1 + [CH2]N(C)C | 3.706 |
| bromo | Cc1cccc(C(=O)OCBr)c1 | Cc1cccc(C([O])=O)c1 + [CH2]Br | 3.751 |
| cyclopropyl | Cc1cccc(C(=O)OCC2CC2)c1 | Cc1cccc(C([O])=O)c1 + [CH2]C1CC1 | 3.763 |
| amino | Cc1cccc(C(=O)OCN)c1 | Cc1cccc(C([O])=O)c1 + [CH2]N | 3.771 |
| methyl | CCOC(=O)c1cccc(C)c1 | [CH2]C + Cc1cccc(C([O])=O)c1 | 3.874 |
| ethyl | CCCOC(=O)c1cccc(C)c1 | [CH2]CC + Cc1cccc(C([O])=O)c1 | 3.888 |
| isopropyl | Cc1cccc(C(=O)OCC(C)C)c1 | Cc1cccc(C([O])=O)c1 + [CH2]C(C)C | 3.903 |
| aminomethyl | Cc1cccc(C(=O)OCCN)c1 | Cc1cccc(C([O])=O)c1 + [CH2]CN | 3.908 |

| substituent | molecule | product | bond dissociation enthalpy (eV) |
| --- | --- | --- | --- |
| amino | Nc1ccc(C(F)(F)F)[nH]1 | Nc1c[c]c(C(F)(F)F)[nH]1 + [H] | 5.199 |
| methoxy | COc1ccc(C(F)(F)F)[nH]1 | COc1c[c]c(C(F)(F)F)[nH]1 + [H] | 5.208 |
| methyl | Cc1ccc(C(F)(F)F)[nH]1 | Cc1c[c]c(C(F)(F)F)[nH]1 + [H] | 5.211 |
| hydroxy | Oc1ccc(C(F)(F)F)[nH]1 | Oc1c[c]c(C(F)(F)F)[nH]1 + [H] | 5.212 |
| H | FC(F)(F)c1ccc[nH]1 | FC(F)(F)c1[c]cc[nH]1 + [H] | 5.218 |
| methylthio | CSc1ccc(C(F)(F)F)[nH]1 | CSc1c[c]c(C(F)(F)F)[nH]1 + [H] | 5.218 |
| bromo | FC(F)(F)c1ccc(Br)[nH]1 | FC(F)(F)c1[c]cc(Br)[nH]1 + [H] | 5.219 |
| vinyl | C=Cc1ccc(C(F)(F)F)[nH]1 | C=Cc1c[c]c(C(F)(F)F)[nH]1 + [H] | 5.223 |
| chloro | FC(F)(F)c1ccc(Cl)[nH]1 | FC(F)(F)c1[c]cc(Cl)[nH]1 + [H] | 5.223 |
| carbamoyl | NC(=O)c1ccc(C(F)(F)F)[nH]1 | NC(=O)c1c[c]c(C(F)(F)F)[nH]1 + [H] | 5.224 |
| formyl | O=Cc1ccc(C(F)(F)F)[nH]1 | O=Cc1c[c]c(C(F)(F)F)[nH]1 + [H] | 5.231 |
| methylsulfonyl | CS(=O)(=O)c1ccc(C(F)(F)F)[nH]1 | CS(=O)(=O)c1c[c]c(C(F)(F)F)[nH]1 + [H] | 5.241 |

| substituent | molecule | product | bond dissociation enthalpy (eV) |
| --- | --- | --- | --- |
| H | O=C(NCCl)c1ccccc1 | O=C(NCCl)c1[c]cccc1 + [H] | 4.794 |
| tert-butyl | CC(C)(C)c1cccc(C(=O)NCCl)c1 | CC(C)(C)c1cc[c]c(C(=O)NCCl)c1 + [H] | 4.807 |
| cyclopropyl | O=C(NCCl)c1cccc(C2CC2)c1 | O=C(NCCl)c1[c]ccc(C2CC2)c1 + [H] | 4.813 |
| aminomethyl | NCc1cccc(C(=O)NCCl)c1 | NCc1cc[c]c(C(=O)NCCl)c1 + [H] | 4.817 |
| ethynyl | C#Cc1cccc(C(=O)NCCl)c1 | C#Cc1cc[c]c(C(=O)NCCl)c1 + [H] | 4.823 |
| carbamoyl | NC(=O)c1cccc(C(=O)NCCl)c1 | NC(=O)c1cc[c]c(C(=O)NCCl)c1 + [H] | 4.826 |
| mercapto | O=C(NCCl)c1cccc(S)c1 | O=C(NCCl)c1[c]ccc(S)c1 + [H] | 4.830 |
| bromo | O=C(NCCl)c1cccc(Br)c1 | O=C(NCCl)c1[c]ccc(Br)c1 + [H] | 4.831 |
| methoxy | COc1cccc(C(=O)NCCl)c1 | COc1cc[c]c(C(=O)NCCl)c1 + [H] | 4.840 |
| amino | Nc1cccc(C(=O)NCCl)c1 | Nc1cc[c]c(C(=O)NCCl)c1 + [H] | 4.845 |
| methylsulfonyl | CS(=O)(=O)c1cccc(C(=O)NCCl)c1 | CS(=O)(=O)c1cc[c]c(C(=O)NCCl)c1 + [H] | 4.859 |
| nitro | O=C(NCCl)c1cccc([N+](=O)[O-])c1 | O=C(NCCl)c1[c]ccc([N+](=O)[O-])c1 + [H] | 4.860 |